# Computed geometry (gas phase, Å, at the energy minimum)

## FC(F)(F)Cc1cccc(CCl)c1, C9H8ClF3

Rotational constants (GHz): 1.363, 0.329, 0.290

21
C9H8ClF3
F 2.722 -0.454 1.830
C 2.195 -1.538 1.250
F 3.122 -2.503 1.297
F 1.170 -1.937 2.012
C 1.772 -1.269 -0.173
C 0.740 -0.180 -0.277
C 1.127 1.142 -0.489
C 0.172 2.148 -0.569
C -1.176 1.841 -0.436
C -1.576 0.525 -0.222
C -3.025 0.183 -0.097
Cl -3.711 -0.310 -1.685
C -0.613 -0.478 -0.145
H 1.393 -2.210 -0.569
H 2.673 -1.008 -0.724
H 2.176 1.382 -0.590
H 0.480 3.170 -0.737
H -1.922 2.622 -0.504
H -3.185 -0.656 0.573
H -3.611 1.033 0.236
H -0.924 -1.503 0.017

## CN(C)CNC(=O)CS, C5H12N2OS

Rotational constants (GHz): 2.045, 0.798, 0.662

21
C5H12N2OS
C -1.199 1.272 1.605
N 0.160 1.443 1.131
C 0.181 2.074 -0.179
C 0.913 0.215 1.162
N 0.415 -0.850 0.297
C 0.942 -1.095 -0.922
O 1.884 -0.485 -1.397
C 0.330 -2.243 -1.715
S -1.317 -2.824 -1.236
H -1.190 0.815 2.594
H -1.679 2.246 1.683
H -1.812 0.649 0.936
H -0.287 3.054 -0.108
H -0.360 1.489 -0.937
H 1.208 2.191 -0.514
H 0.915 -0.159 2.185
H 1.932 0.417 0.845
H -0.382 -1.400 0.570
H 0.348 -1.963 -2.764
H 0.986 -3.106 -1.598
H -1.988 -1.739 -1.639

## C[C@@H]1CCC[C@@H]1CN, C7H15N

Rotational constants (GHz): 3.246, 1.533, 1.275

23
C7H15N
C -1.308 0.496 -1.200
C -0.244 0.948 -0.208
C 1.050 1.367 -0.910
C 1.764 0.045 -1.238
C 1.249 -0.968 -0.190
C 0.258 -0.191 0.693
C -0.806 -1.075 1.311
N -1.729 -0.281 2.122
H -2.220 0.201 -0.683
H -1.557 1.308 -1.883
H -0.967 -0.349 -1.802
H -0.652 1.761 0.392
H 0.872 1.983 -1.792
H 1.659 1.953 -0.218
H 1.511 -0.288 -2.244
H 2.846 0.154 -1.206
H 2.055 -1.400 0.401
H 0.736 -1.799 -0.678
H 0.822 0.276 1.510
H -1.382 -1.556 0.518
H -0.312 -1.877 1.874
H -2.421 -0.876 2.557
H -1.223 0.167 2.875

## CC(=O)N(C(N)=O)[C@@]1(OC[P@@](C)[C@H](S)CCC=O)CN[C@H]1C, C13H24N3O4PS

Rotational constants (GHz): 0.313, 0.197, 0.157

46
C13H24N3O4PS
C 1.612 3.601 1.248
C 0.410 2.843 0.733
O -0.708 3.293 0.863
N 0.633 1.664 0.012
C 1.637 0.712 0.326
N 2.174 0.801 1.574
O 1.959 -0.143 -0.471
C -0.389 1.172 -0.911
O -1.003 0.013 -0.407
C -1.676 0.160 0.833
P -2.512 -1.424 1.289
C -3.640 -1.558 -0.151
C -1.180 -2.599 0.734
S -1.844 -4.280 1.004
C 0.139 -2.373 1.466
C 1.274 -3.170 0.851
C 2.626 -2.873 1.419
O 2.863 -2.018 2.243
C -1.392 2.175 -1.507
N -1.280 1.449 -2.794
C 0.024 0.873 -2.369
C 1.225 1.637 -2.884
H 1.465 4.637 0.952
H 2.557 3.229 0.869
H 1.628 3.578 2.337
H 1.646 1.249 2.301
H 2.681 -0.025 1.858
H -0.976 0.437 1.627
H -2.438 0.944 0.787
H -3.120 -1.343 -1.084
H -4.460 -0.853 -0.023
H -4.055 -2.564 -0.182
H -1.040 -2.460 -0.338
H -1.262 -4.864 -0.050
H 0.025 -2.629 2.521
H 0.398 -1.317 1.414
H 1.352 -2.959 -0.222
H 1.105 -4.247 0.940
H 3.448 -3.495 1.026
H -0.999 3.191 -1.530
H -2.384 2.184 -1.064
H -1.202 2.062 -3.596
H 0.115 -0.193 -2.567
H 1.255 1.562 -3.972
H 2.149 1.226 -2.484
H 1.162 2.694 -2.621

## O=C(Oc1nocc1C(=O)Nc1ccccc1)c1ccncn1, C15H10N4O4

Rotational constants (GHz): 0.273, 0.241, 0.134

33
C15H10N4O4
O -3.455 0.560 0.841
C -2.598 0.795 0.047
O -2.095 -0.105 -0.853
C -2.506 -1.402 -0.741
N -3.719 -1.763 -1.039
O -3.721 -3.141 -0.853
C -2.507 -3.537 -0.456
C -1.661 -2.480 -0.363
C -0.233 -2.549 0.027
O 0.242 -3.591 0.441
N 0.447 -1.379 -0.131
C 1.805 -1.123 0.137
C 2.269 0.157 -0.178
C 3.590 0.500 0.061
C 4.465 -0.429 0.616
C 3.999 -1.700 0.925
C 2.675 -2.062 0.692
C -1.908 2.116 -0.089
C -2.500 3.238 0.469
C -1.806 4.431 0.323
N -0.629 4.500 -0.301
C -0.152 3.351 -0.779
N -0.730 2.153 -0.714
H -2.370 -4.589 -0.277
H -0.065 -0.603 -0.526
H 1.581 0.874 -0.607
H 3.936 1.494 -0.186
H 5.496 -0.164 0.802
H 4.670 -2.430 1.355
H 2.319 -3.049 0.931
H -3.446 3.170 0.983
H -2.199 5.359 0.717
H 0.809 3.397 -1.275

## CC(=O)N[C@@H]1CCN[C@@H](C=O)[C@@H]1Br, C8H13BrN2O2

Rotational constants (GHz): 0.672, 0.474, 0.354

26
C8H13BrN2O2
C -1.318 -0.970 3.615
C -1.011 -0.087 2.432
O -1.437 1.050 2.330
N -0.227 -0.654 1.472
C 0.016 0.030 0.224
C -1.153 -0.060 -0.752
C -0.812 0.685 -2.037
N 0.421 0.220 -2.673
C 1.548 0.237 -1.762
C 1.995 1.681 -1.571
O 2.442 2.123 -0.543
C 1.315 -0.438 -0.411
Br 1.288 -2.386 -0.699
H -0.533 -1.699 3.803
H -1.460 -0.343 4.489
H -2.249 -1.503 3.422
H -0.018 -1.637 1.524
H 0.170 1.083 0.478
H -2.033 0.373 -0.276
H -1.362 -1.109 -0.972
H -1.619 0.600 -2.763
H -0.694 1.750 -1.819
H 0.293 -0.719 -3.029
H 2.390 -0.252 -2.261
H 1.894 2.298 -2.480
H 2.155 -0.274 0.257